Calculated bond strengths of CC(=O)Nc1cc2ccc(C(N)=O)cc2o1 (gas phase, 298.15 K, ±0.03 eV)

| bond | radicals formed | bond dissociation enthalpy (eV) |
| --- | --- | --- |
| C-H | CC(=O)Nc1[c]c2ccc(C(N)=O)cc2o1 + [H] | 5.283 |
| C-N | CC([NH])=O + NC(=O)c1ccc2c[c]oc2c1 | 5.168 |
| C-H | CC(=O)Nc1cc2[c]cc(C(N)=O)cc2o1 + [H] | 4.936 |
| C-H | CC(=O)Nc1cc2ccc(C(N)=O)[c]c2o1 + [H] | 4.928 |
| C-H | CC(=O)Nc1cc2c[c]c(C(N)=O)cc2o1 + [H] | 4.820 |
| N-H | CC(=O)Nc1cc2ccc(C([NH])=O)cc2o1 + [H] | 4.770 |
| C-C | CC(=O)Nc1cc2cc[c]cc2o1 + N[C]=O | 4.415 |
| C-N | CC(=O)Nc1cc2ccc([C]=O)cc2o1 + [NH2] | 4.234 |
| C-H | [CH2]C(=O)Nc1cc2ccc(C(N)=O)cc2o1 + [H] | 4.233 |
| C-C | [CH3] + NC(=O)c1ccc2cc(N[C]=O)oc2c1 | 3.903 |
| N-H | CC(=O)[N]c1cc2ccc(C(N)=O)cc2o1 + [H] | 3.807 |
| C-N | C[C]=O + [NH]c1cc2ccc(C(N)=O)cc2o1 | 3.162 |